## Computed effects of one substituent (isolated molecules, 298.15 K, ±3 kJ/mol)

### Bond dissociation enthalpy

{"substituent": "vinyl", "molecule": "C=CCC(=O)c1cccc(OC(C)=O)c1", "product": "[CH2]C=C + CC(=O)Oc1cccc([C]=O)c1", "bond_dissociation_enthalpy_kj_per_mol": 290.2}
{"substituent": "ethynyl", "molecule": "C#CCC(=O)c1cccc(OC(C)=O)c1", "product": "C#C[CH2] + CC(=O)Oc1cccc([C]=O)c1", "bond_dissociation_enthalpy_kj_per_mol": 301.0}
{"substituent": "cyano", "molecule": "CC(=O)Oc1cccc(C(=O)CC#N)c1", "product": "CC(=O)Oc1cccc([C]=O)c1 + [CH2]C#N", "bond_dissociation_enthalpy_kj_per_mol": 314.2}
{"substituent": "dimethylamino", "molecule": "CC(=O)Oc1cccc(C(=O)CN(C)C)c1", "product": "CC(=O)Oc1cccc([C]=O)c1 + [CH2]N(C)C", "bond_dissociation_enthalpy_kj_per_mol": 314.3}
{"substituent": "amino", "molecule": "CC(=O)Oc1cccc(C(=O)CN)c1", "product": "CC(=O)Oc1cccc([C]=O)c1 + [CH2]N", "bond_dissociation_enthalpy_kj_per_mol": 325.6}
{"substituent": "acetyl", "molecule": "CC(=O)CC(=O)c1cccc(OC(C)=O)c1", "product": "[CH2]C(C)=O + CC(=O)Oc1cccc([C]=O)c1", "bond_dissociation_enthalpy_kj_per_mol": 328.7}
{"substituent": "methoxy", "molecule": "COCC(=O)c1cccc(OC(C)=O)c1", "product": "[CH2]OC + CC(=O)Oc1cccc([C]=O)c1", "bond_dissociation_enthalpy_kj_per_mol": 329.7}
{"substituent": "carboxy", "molecule": "CC(=O)Oc1cccc(C(=O)CC(=O)O)c1", "product": "CC(=O)Oc1cccc([C]=O)c1 + [CH2]C(=O)O", "bond_dissociation_enthalpy_kj_per_mol": 330.1}
{"substituent": "acetamido", "molecule": "CC(=O)NCC(=O)c1cccc(OC(C)=O)c1", "product": "[CH2]NC(C)=O + CC(=O)Oc1cccc([C]=O)c1", "bond_dissociation_enthalpy_kj_per_mol": 333.7}
{"substituent": "chloro", "molecule": "CC(=O)Oc1cccc(C(=O)CCl)c1", "product": "CC(=O)Oc1cccc([C]=O)c1 + [CH2]Cl", "bond_dissociation_enthalpy_kj_per_mol": 334.3}
{"substituent": "bromo", "molecule": "CC(=O)Oc1cccc(C(=O)CBr)c1", "product": "CC(=O)Oc1cccc([C]=O)c1 + [CH2]Br", "bond_dissociation_enthalpy_kj_per_mol": 342.3}
{"substituent": "carbamoyl", "molecule": "CC(=O)Oc1cccc(C(=O)CC(N)=O)c1", "product": "CC(=O)Oc1cccc([C]=O)c1 + [CH2]C(N)=O", "bond_dissociation_enthalpy_kj_per_mol": 342.5}
{"substituent": "acetoxy", "molecule": "CC(=O)OCC(=O)c1cccc(OC(C)=O)c1", "product": "[CH2]OC(C)=O + CC(=O)Oc1cccc([C]=O)c1", "bond_dissociation_enthalpy_kj_per_mol": 346.4}
{"substituent": "hydroxy", "molecule": "CC(=O)Oc1cccc(C(=O)CO)c1", "product": "CC(=O)Oc1cccc([C]=O)c1 + [CH2]O", "bond_dissociation_enthalpy_kj_per_mol": 348.0}
{"substituent": "trifluoromethyl", "molecule": "CC(=O)Oc1cccc(C(=O)CC(F)(F)F)c1", "product": "CC(=O)Oc1cccc([C]=O)c1 + [CH2]C(F)(F)F", "bond_dissociation_enthalpy_kj_per_mol": 349.5}
{"substituent": "methyl", "molecule": "CCC(=O)c1cccc(OC(C)=O)c1", "product": "[CH2]C + CC(=O)Oc1cccc([C]=O)c1", "bond_dissociation_enthalpy_kj_per_mol": 353.6}
{"substituent": "isopropyl", "molecule": "CC(=O)Oc1cccc(C(=O)CC(C)C)c1", "product": "CC(=O)Oc1cccc([C]=O)c1 + [CH2]C(C)C", "bond_dissociation_enthalpy_kj_per_mol": 355.1}
{"substituent": "H", "molecule": "CC(=O)Oc1cccc(C(C)=O)c1", "product": "CC(=O)Oc1cccc([C]=O)c1 + [CH3]", "bond_dissociation_enthalpy_kj_per_mol": 357.1}
{"substituent": "methylsulfonyl", "molecule": "CC(=O)Oc1cccc(C(=O)CS(C)(=O)=O)c1", "product": "CC(=O)Oc1cccc([C]=O)c1 + [CH2]S(C)(=O)=O", "bond_dissociation_enthalpy_kj_per_mol": 361.1}
{"substituent": "hydroxymethyl", "molecule": "CC(=O)Oc1cccc(C(=O)CCO)c1", "product": "CC(=O)Oc1cccc([C]=O)c1 + [CH2]CO", "bond_dissociation_enthalpy_kj_per_mol": 365.0}

{"substituent": "2-thienyl", "molecule": "OCCc1cccc(Cc2cccs2)c1", "product": "OCCc1c[c]ccc1 + [CH2]c1cccs1", "bond_dissociation_enthalpy_kj_per_mol": 371.0}
{"substituent": "4-aminophenyl", "molecule": "Nc1ccc(Cc2cccc(CCO)c2)cc1", "product": "[CH2]c1ccc(N)cc1 + OCCc1c[c]ccc1", "bond_dissociation_enthalpy_kj_per_mol": 377.5}
{"substituent": "isopropenyl", "molecule": "C=C(C)Cc1cccc(CCO)c1", "product": "[CH2]C(=C)C + OCCc1c[c]ccc1", "bond_dissociation_enthalpy_kj_per_mol": 377.6}
{"substituent": "ethynyl", "molecule": "C#CCc1cccc(CCO)c1", "product": "C#C[CH2] + OCCc1c[c]ccc1", "bond_dissociation_enthalpy_kj_per_mol": 381.0}
{"substituent": "amino", "molecule": "NCc1cccc(CCO)c1", "product": "[CH2]N + OCCc1c[c]ccc1", "bond_dissociation_enthalpy_kj_per_mol": 397.7}
{"substituent": "hydroxy", "molecule": "OCCc1cccc(CO)c1", "product": "OCCc1c[c]ccc1 + [CH2]O", "bond_dissociation_enthalpy_kj_per_mol": 414.2}
{"substituent": "carboxymethyl", "molecule": "O=C(O)CCc1cccc(CCO)c1", "product": "[CH2]CC(=O)O + OCCc1c[c]ccc1", "bond_dissociation_enthalpy_kj_per_mol": 430.9}
{"substituent": "H", "molecule": "Cc1cccc(CCO)c1", "product": "[CH3] + OCCc1c[c]ccc1", "bond_dissociation_enthalpy_kj_per_mol": 431.7}
{"substituent": "fluoro", "molecule": "OCCc1cccc(CF)c1", "product": "OCCc1c[c]ccc1 + [CH2]F", "bond_dissociation_enthalpy_kj_per_mol": 432.1}

### Proton affinity

{"substituent": "cyano", "molecule": "COc1ccc(CC(O)C#N)cc1", "product": "COc1ccc(CC([OH2+])C#N)cc1", "proton_affinity_kj_per_mol": 765.9}
{"substituent": "hydroxy", "molecule": "COc1ccc(CC(O)O)cc1", "product": "COc1ccc(CC(O)[OH2+])cc1", "proton_affinity_kj_per_mol": 820.7}
{"substituent": "H", "molecule": "COc1ccc(CCO)cc1", "product": "COc1ccc(CC[OH2+])cc1", "proton_affinity_kj_per_mol": 821.6}
{"substituent": "fluoromethyl", "molecule": "COc1ccc(CC(O)CF)cc1", "product": "COc1ccc(CC([OH2+])CF)cc1", "proton_affinity_kj_per_mol": 823.0}
{"substituent": "hydroxymethyl", "molecule": "COc1ccc(CC(O)CO)cc1", "product": "COc1ccc(CC([OH2+])CO)cc1", "proton_affinity_kj_per_mol": 853.4}
{"substituent": "trimethylsilyl", "molecule": "COc1ccc(CC(O)[Si](C)(C)C)cc1", "product": "COc1ccc(CC([OH2+])[Si](C)(C)C)cc1", "proton_affinity_kj_per_mol": 856.5}